Calculated forces (±0.00018 hartree/bohr), one bond to hydrogen stretched or pressed. Atoms in the order of the SMILES, hydrogens last

| molecule | bond | relaxed length (bohr) | length (bohr) | force on H, away from its neighbour (hartree/bohr) | energy above the relaxed shape (hartree) |
| --- | --- | --- | --- | --- | --- |
| C[C@@H]1C[C@H]1/C=C/c1ccc(N)cc1 | C1–H15 | 2.059 | 2.264 | -0.0505 | 0.0057 |
| CC(C)NC(=S)NBr | N7–H17 | 1.911 | 1.758 | 0.0908 | 0.0064 |
| COCC[C@@H](C=O)[N+](=O)[O-] | C4–H17 | 2.057 | 2.469 | -0.0781 | 0.0197 |